Conformers (calculated, isolated molecules, atoms numbered as in the SMILES, hydrogens last, ±0.4 kJ/mol)

C[C@](C/C=C/c1ccccc1)(NN)n1ncnn1:

conformer: shape | energy above the lowest (kJ/mol)
1: C1-C2-C3-C4 177°; C2-C3-C4-C5 111°; C4-C5-C6-C7 16°; C1-C2-N12-N13 -59°; C2-N12-N13-H32 -91° | 0.00
2: C1-C2-C3-C4 -63°; C2-C3-C4-C5 121°; C4-C5-C6-C7 17°; C1-C2-N12-N13 -178°; C2-N12-N13-H32 89° | 3.76
3: C1-C2-C3-C4 -179°; C2-C3-C4-C5 -101°; C4-C5-C6-C7 172°; C1-C2-N12-N13 -55°; C2-N12-N13-H32 -89° | 3.92
4: C1-C2-C3-C4 63°; C2-C3-C4-C5 -116°; C4-C5-C6-C7 162°; C1-C2-N12-N13 -64°; C2-N12-N13-H32 -91° | 5.27
5: C1-C2-C3-C4 -67°; C2-C3-C4-C5 -117°; C4-C5-C6-C7 -15°; C1-C2-N12-N13 -178°; C2-N12-N13-H32 92° | 8.24

C[C@](C/C=C\c1ccccc1)(NN)n1ncnn1:

1: C1-C2-C3-C4 53°; C2-C3-C4-C5 99°; C4-C5-C6-C7 52°; C1-C2-N12-N13 -65°; C2-N12-N13-H32 151° | 0.00
2: C1-C2-C3-C4 59°; C2-C3-C4-C5 -134°; C4-C5-C6-C7 -41°; C1-C2-N12-N13 -64°; C2-N12-N13-H32 151° | 3.79
3: C1-C2-C3-C4 57°; C2-C3-C4-C5 -126°; C4-C5-C6-C7 139°; C1-C2-N12-N13 -176°; C2-N12-N13-H32 -87° | 7.94
4: C1-C2-C3-C4 -64°; C2-C3-C4-C5 -127°; C4-C5-C6-C7 135°; C1-C2-N12-N13 -63°; C2-N12-N13-H32 151° | 8.07
5: C1-C2-C3-C4 -56°; C2-C3-C4-C5 -103°; C4-C5-C6-C7 -61°; C1-C2-N12-N13 -62°; C2-N12-N13-H32 -43° | 15.19

CS[C@]1(O[C@H](F)C(F)F)C[C@H](Cl)N(C)C1:

1: C1-S2-C3-O4 -65°; S2-C3-O4-C5 167°; C3-O4-C5-F6 -97°; O4-C5-C7-F8 175° | 0.00
2: C1-S2-C3-O4 175°; S2-C3-O4-C5 -74°; C3-O4-C5-F6 -96°; O4-C5-C7-F8 63° | 8.25
3: C1-S2-C3-O4 58°; S2-C3-O4-C5 109°; C3-O4-C5-F6 -74°; O4-C5-C7-F8 177° | 9.36
4: C1-S2-C3-O4 -61°; S2-C3-O4-C5 -64°; C3-O4-C5-F6 -91°; O4-C5-C7-F8 -69° | 11.04
5: C1-S2-C3-O4 61°; S2-C3-O4-C5 50°; C3-O4-C5-F6 -104°; O4-C5-C7-F8 48° | 14.15

CS[C@]1(O[C@H](F)C(F)F)C[C@@H](Cl)N(C)C1:

1: C1-S2-C3-O4 -57°; S2-C3-O4-C5 -61°; C3-O4-C5-F6 -82°; O4-C5-C7-F8 177° | 0.00
2: C1-S2-C3-O4 59°; S2-C3-O4-C5 53°; C3-O4-C5-F6 -104°; O4-C5-C7-F8 175° | 3.33
3: C1-S2-C3-O4 -66°; S2-C3-O4-C5 169°; C3-O4-C5-F6 -95°; O4-C5-C7-F8 174° | 5.54
4: C1-S2-C3-O4 93°; S2-C3-O4-C5 -48°; C3-O4-C5-F6 -68°; O4-C5-C7-F8 -65° | 7.46
5: C1-S2-C3-O4 59°; S2-C3-O4-C5 54°; C3-O4-C5-F6 -103°; O4-C5-C7-F8 48° | 9.19

CS[C@]1(O[C@@H](F)C(F)F)C[C@H](Cl)N(C)C1:

1: C1-S2-C3-O4 58°; S2-C3-O4-C5 60°; C3-O4-C5-F6 90°; O4-C5-C7-F8 -176° | 0.00
2: C1-S2-C3-O4 -61°; S2-C3-O4-C5 -53°; C3-O4-C5-F6 104°; O4-C5-C7-F8 -175° | 1.66
3: C1-S2-C3-O4 -61°; S2-C3-O4-C5 -54°; C3-O4-C5-F6 103°; O4-C5-C7-F8 71° | 7.15
4: C1-S2-C3-O4 59°; S2-C3-O4-C5 -179°; C3-O4-C5-F6 100°; O4-C5-C7-F8 69° | 9.41
5: C1-S2-C3-O4 -179°; S2-C3-O4-C5 71°; C3-O4-C5-F6 94°; O4-C5-C7-F8 67° | 11.50

CS[C@]1(O[C@@H](F)C(F)F)C[C@@H](Cl)N(C)C1:

1: C1-S2-C3-O4 60°; S2-C3-O4-C5 55°; C3-O4-C5-F6 81°; O4-C5-C7-F8 -177° | 0.00
2: C1-S2-C3-O4 59°; S2-C3-O4-C5 52°; C3-O4-C5-F6 68°; O4-C5-C7-F8 -67° | 10.00
3: C1-S2-C3-O4 -92°; S2-C3-O4-C5 49°; C3-O4-C5-F6 67°; O4-C5-C7-F8 -177° | 11.28
4: C1-S2-C3-O4 60°; S2-C3-O4-C5 58°; C3-O4-C5-F6 81°; O4-C5-C7-F8 66° | 16.63